Calculated forces (±0.009 eV/Å), one bond to hydrogen stretched or pressed. Atoms in the order of the SMILES, hydrogens last

molecule        bond    relaxed length (Å)  length (Å)  force on H, away from its neighbour (eV/Å)  energy above the relaxed shape (eV)
FC(F)CSCC1CCC1  C4–H13  1.089               1.002       3.773                                       0.152